## Computed isomers (gas phase, 298.15 K)

### C7H8O2 (±0.8 kJ/mol)

| isomer | enthalpy above the lowest of these (kJ/mol) |
| --- | --- |
| C=C(C=O)/C=C/C(C)=O | 0.0 |
| C=C(C=O)/C=C\C(C)=O | 18.2 |

### C5H6OS2 (±1.5 kJ/mol)

| isomer | enthalpy above the lowest of these (kJ/mol) |
| --- | --- |
| CSc1cscc1O | 0.0 |
| OCc1ccc(S)s1 | 15.0 |
| CSc1ccc(O)s1 | 22.1 |
| CSc1cocc1S | 54.8 |

### C16H23BrN4O2S (±1.4 kJ/mol)

| isomer | enthalpy above the lowest of these (kJ/mol) |
| --- | --- |
| CO[C@@]1(NCc2nc(CCO)cnc2C#CBr)CC[C@H](SC)NC1 | 0.0 |
| CO[C@@]1(NCc2nc(CCO)cnc2C#CBr)CC[C@@H](SC)NC1 | 1.7 |

### C9H9ClO2 (±0.9 kJ/mol)

| isomer | enthalpy above the lowest of these (kJ/mol) |
| --- | --- |
| O/C(=C\Cl)COc1ccccc1 | 0.0 |
| O/C(=C/Cl)COc1ccccc1 | 9.6 |

### C9H12N2 (±2 kJ/mol)

| isomer | enthalpy above the lowest of these (kJ/mol) |
| --- | --- |
| C=Cc1cnc(C(C)C)cn1 | 0.0 |
| C=Cc1ccnc(N(C)C)c1 | 21.1 |
| C=Cc1ccc(N(C)C)nc1 | 21.3 |
| CCc1ncc(C2CC2)cn1 | 24.7 |
| C=Cc1cc(N(C)C)ccn1 | 30.0 |
| CCc1cnc(C2CC2)cn1 | 30.2 |
| NCc1ccnc(C2CC2)c1 | 30.3 |
| NCc1ccc(C2CC2)nc1 | 32.0 |
| NCc1cc(C2CC2)ccn1 | 33.4 |
| NCc1cccnc1C1CC1 | 35.8 |
| NCc1ccc(C2CC2)cn1 | 40.3 |
| C=Cc1ccc(N(C)C)cn1 | 44.5 |

### C10H13BO2 (±2 kJ/mol)

| isomer | enthalpy above the lowest of these (kJ/mol) |
| --- | --- |
| CC(=O)OBCCc1ccccc1 | 0.0 |
| O=C(O)CBCCc1ccccc1 | 102.1 |
| COC(=O)CBCc1ccccc1 | 138.6 |
| COC(=O)BCc1ccc(C)cc1 | 166.2 |